# Geometry and vibrations (computed, isolated molecules, Å, at the energy minimum)

## CC(=O)O[C@H](CCO)C(=O)NCC#N, C8H12N2O4

26
CC(=O)O[C@H](CCO)C(=O)NCC#N
H -3.7744 -0.3652 -0.3369
O 1.4857 2.1867 0.1156
O -1.2354 0.0636 -0.6199
H -0.6327 0.2961 1.4010
C -2.0887 -0.2155 -1.6302
H -2.9768 -1.8937 -0.6862
H -0.2503 1.4791 -1.7478
H 2.4594 -1.7329 -1.0166
O 0.9041 -1.6985 0.3597
H 0.0224 1.5241 3.4634
H -3.9807 -1.1204 -1.9378
N -0.0318 1.1047 1.4169
H 1.7134 0.3003 -2.1719
C -3.2918 -0.9462 -1.1196
C 0.5449 1.4245 0.2229
C 1.0091 -0.2613 -1.5585
H 2.4297 -0.3289 0.0526
N 2.3037 -0.6450 3.1147
C 1.8010 -1.0208 -0.5132
C 1.6245 0.2736 2.9376
H 1.4020 -1.9608 1.1384
C 0.7019 1.3817 2.6272
O -1.8784 0.0871 -2.7744
H 1.2786 2.2910 2.4767
H 0.4801 -0.9494 -2.2162
C -0.0198 0.7260 -0.9978

Frequencies (harmonic, cm-1): 36, 41, 61, 64, 84, 91, 100, 132, 162, 184, 244, 258, 295, 326, 343, 358, 371, 393, 508, 545, 555, 606, 620, 644, 702, 780, 825, 878, 910, 927, 953, 980, 1030, 1058, 1071, 1074, 1111, 1118, 1144, 1229, 1259, 1274, 1282, 1305, 1318, 1340, 1375, 1382, 1396, 1413, 1466, 1468, 1472, 1482, 1488, 1540, 1558, 1763, 1807, 2291, 3024, 3061, 3065, 3074, 3093, 3113, 3124, 3140, 3148, 3183, 3610, 3820
Zero-point energy: 5.638 eV
Entropy at 298.15 K (vibrations below 60 cm^-1 counted as 60): 525.0 J/(mol K)
Rotational constants (GHz): 1.105, 0.440, 0.431

## CC(=O)O[C@H](CN)C(=O)NCC(F)(F)F, C7H11F3N2O3

26
CC(=O)O[C@H](CN)C(=O)NCC(F)(F)F
N 0.4324 -1.2673 0.6633
H 2.0203 1.4897 -1.7432
C -0.7221 2.3809 1.0789
C -2.1415 2.4039 1.5563
C 0.6475 -2.6854 0.6526
H -0.7988 0.7598 -2.0606
F -1.5345 -3.1429 -0.1027
F -0.0424 -4.6807 -0.3640
H 1.6845 -2.8719 0.3855
H -0.4527 -0.8903 0.9525
H -2.3037 1.6041 2.2758
O 0.0614 3.2870 1.1506
H 0.4323 -3.1291 1.6227
H 0.4976 -0.1385 -2.4847
H 0.6846 2.5882 -1.4221
C -0.2375 -3.3617 -0.3688
C 1.3184 -0.4232 0.0757
C 0.9186 1.0391 0.0177
H -2.8111 2.2349 0.7153
H 1.6011 1.6106 0.6458
O 2.3814 -0.7808 -0.3941
H -2.3516 3.3645 2.0115
O -0.4185 1.1747 0.5343
N 0.1620 0.8091 -2.3710
C 0.9818 1.5403 -1.4232
F -0.0096 -2.9149 -1.6042

Frequencies (harmonic, cm-1): 21, 36, 48, 50, 60, 66, 88, 102, 146, 200, 243, 258, 268, 286, 339, 367, 381, 423, 508, 534, 540, 552, 578, 608, 624, 674, 689, 768, 845, 861, 869, 883, 941, 976, 1010, 1023, 1072, 1075, 1132, 1157, 1197, 1205, 1215, 1260, 1265, 1302, 1313, 1335, 1358, 1394, 1404, 1415, 1432, 1477, 1480, 1487, 1489, 1570, 1664, 1760, 1815, 3066, 3074, 3088, 3099, 3132, 3140, 3156, 3184, 3507, 3596, 3648
Zero-point energy: 5.383 eV
Entropy at 298.15 K (vibrations below 60 cm^-1 counted as 60): 545.1 J/(mol K)
Rotational constants (GHz): 0.987, 0.320, 0.289

## CC(=O)OC[C@H](C(=O)NCN)C1CC1, C9H16N2O3

30
CC(=O)OC[C@H](C(=O)NCN)C1CC1
O -2.4372 -1.1169 -0.7821
H 1.0186 0.5128 2.5084
H 2.2370 1.4843 1.5603
H 1.0170 1.0014 -0.5270
H 4.4449 -1.8722 1.4060
O 1.2225 -1.9711 0.9287
C 2.4891 -1.6415 0.6132
O 2.8173 -1.1184 -0.4206
H -1.2682 1.7921 -0.8601
C 0.4654 0.8388 0.3901
H -3.9372 0.9180 -1.4542
H 3.2486 -3.0355 2.0405
H 0.4047 3.0297 0.8139
N -1.9035 1.0485 -1.0860
C 3.4196 -2.0081 1.7298
C 1.2180 1.1413 1.6528
N -2.9872 0.6447 -3.2536
H -0.8942 -0.4670 1.3735
C -1.6940 -0.1726 -0.5499
C 0.1213 2.0627 1.2019
C -0.4828 -0.3318 0.3675
H -3.1332 2.3568 -2.0923
H 3.2158 -1.3653 2.5850
H -2.9469 -0.3578 -3.1278
H -0.8057 2.0475 1.7570
H -2.1594 0.9289 -3.7587
C -3.0469 1.2806 -1.9628
C 0.2075 -1.6334 -0.0264
H -0.5082 -2.4476 -0.0135
H 0.6574 -1.5487 -1.0136

Frequencies (harmonic, cm-1): 26, 39, 50, 70, 82, 93, 101, 120, 153, 175, 221, 271, 287, 320, 349, 377, 400, 461, 473, 497, 519, 604, 648, 683, 760, 785, 831, 840, 849, 873, 902, 950, 954, 982, 992, 1024, 1053, 1068, 1070, 1081, 1084, 1134, 1143, 1144, 1206, 1209, 1227, 1247, 1267, 1277, 1287, 1304, 1342, 1400, 1404, 1415, 1420, 1438, 1476, 1480, 1488, 1490, 1503, 1520, 1551, 1669, 1719, 1799, 3028, 3065, 3081, 3093, 3135, 3138, 3141, 3146, 3162, 3170, 3183, 3226, 3240, 3514, 3603, 3651
Zero-point energy: 6.959 eV
Entropy at 298.15 K (vibrations below 60 cm^-1 counted as 60): 529.6 J/(mol K)
Rotational constants (GHz): 1.250, 0.369, 0.326